# Tautomeric equilibria, computed (gas phase, 298.15 K, ±0.016 eV)

| tautomer A | tautomer B | ΔH (A to B) (eV) | ΔG (A to B) (eV) |
| --- | --- | --- | --- |
| N=C(O)COC(=O)O | NC(=O)COC(=O)O | -0.525 | -0.545 |
| NC(O)=COC(=O)O | NC(=O)COC(=O)O | -1.073 | -1.081 |
| [O-][N+](O)=C=CBr | O=[N+]([O-])C=CBr | -1.596 | -1.560 |
| C=C(O)OCCOC | COCCOC(C)=O | -1.101 | -1.157 |
| CN=C(O)OCC(=O)O | CNC(=O)OCC(=O)O | -0.821 | -0.870 |
| CN=C(O)OC=C(O)O | CNC(=O)OCC(=O)O | -1.801 | -1.846 |
| CNC(=O)OC=C(O)O | CNC(=O)OCC(=O)O | -1.029 | -1.058 |
| O=CC(O)C=CCO | O=C(C=CCO)CO | -0.284 | -0.285 |
| OC=C(O)C=CCO | O=C(C=CCO)CO | -0.327 | -0.333 |
| CSC1=NNC(=N)C1 | CSc1cc(N)n[nH]1 | -0.502 | -0.521 |
| CSc1cc(N)[nH]n1 | CSc1cc(N)n[nH]1 | -0.070 | -0.067 |
| CSC1=NN=C(N)C1 | CSc1cc(N)n[nH]1 | -0.452 | -0.469 |
| CSc1cc(=N)[nH][nH]1 | CSc1cc(N)n[nH]1 | -0.903 | -0.922 |